Conformers of CN(C)[C@@]1(/N=C/c2c[nH]cn2)CC[C@@H]1Cl, calculated (isolated molecules, atoms numbered as in the SMILES, hydrogens last, machine-learned potential, ±0.1 kcal/mol)

conformer: shape, energy above the lowest (kcal/mol)
- 1: C1-N2-C4-N5 59°; N2-C4-N5-C6 140°; N5-C6-C7-C8 -5°, 0.00
- 2: C1-N2-C4-N5 -69°; N2-C4-N5-C6 109°; N5-C6-C7-C8 -3°, 1.06
- 3: C1-N2-C4-N5 -78°; N2-C4-N5-C6 -18°; N5-C6-C7-C8 5°, 1.42
- 4: C1-N2-C4-N5 70°; N2-C4-N5-C6 -73°; N5-C6-C7-C8 3°, 2.59